**Conformers of COCCOC(=O)O, computed (isolated molecules, atoms numbered as in the SMILES, hydrogens last, ±0.1 kcal/mol)**

conformer,shape,ΔE (kcal/mol)
1,C1-O2-C3-C4 -177°; O2-C3-C4-O5 67°; C3-C4-O5-C6 81°; C4-O5-C6-O7 1°; O5-C6-O8-H16 -180°,0.00
2,C1-O2-C3-C4 -77°; O2-C3-C4-O5 -62°; C3-C4-O5-C6 97°; C4-O5-C6-O7 8°; O5-C6-O8-H16 -179°,0.14
3,C1-O2-C3-C4 177°; O2-C3-C4-O5 -72°; C3-C4-O5-C6 176°; C4-O5-C6-O7 0°; O5-C6-O8-H16 180°,0.16
4,C1-O2-C3-C4 180°; O2-C3-C4-O5 180°; C3-C4-O5-C6 -180°; C4-O5-C6-O7 -1°; O5-C6-O8-H16 180°,0.45
5,C1-O2-C3-C4 175°; O2-C3-C4-O5 -68°; C3-C4-O5-C6 112°; C4-O5-C6-O7 7°; O5-C6-O8-H16 -179°,0.58